**Calculated torsional profiles (isolated molecules, the rest relaxed at each angle, atoms numbered as in the SMILES, hydrogens last, ±0.004 eV)**

ClCc1ccncn1:

Cl1-C2-C3-C4 angle (degrees): relative energy (eV)
0: 0.000
60: 0.030
120: 0.075
180: 0.152
240: 0.075
300: 0.030

Cc1ccc(-c2cc[nH]n2)cc1:

C4-C5-C6-C7 angle (degrees): relative energy (eV)
0: 0.000
60: 0.091
120: 0.089
180: 0.000
240: 0.089
300: 0.091

Cc1ccc([C@@H]2C=CCCC2)cc1:

0: 0.083
60: 0.009
120: 0.078
180: 0.081
240: 0.009
300: 0.079

CC(=O)C(=O)CF:

C1-C2-C4-O5 angle (degrees): relative energy (eV)
0: 0.000
60: 0.129
120: 0.302
180: 0.311
240: 0.302
300: 0.129